Calculated deprotonation enthalpies of NCC(=O)c1cccc(-c2ccccc2)c1 (isolated molecules, 298.15 K, ±0.6 kcal/mol):

ion formed: atom | deprotonation enthalpy (kcal/mol)
N[CH-]C(=O)c1cccc(-c2ccccc2)c1: C | 355.7
[NH-]CC(=O)c1cccc(-c2ccccc2)c1: N | 377.5